Electron affinities of radicals, calculated (gas phase, 298.15 K, machine-learned potential, ±0.02 eV)

radical,anion,electron affinity (eV)
COC(=O)[CH]P(=O)(O)O,COC(=O)[CH-]P(=O)(O)O,3.151
CN(C)CP([O])(=O)O,CN(C)CP(=O)([O-])O,3.313
CCCP([O])(=O)O,CCCP(=O)([O-])O,4.145
COCP([O])(=O)O,COCP(=O)([O-])O,4.413
COC(=O)CP([O])(=O)O,COC(=O)CP(=O)([O-])O,4.425